**Calculated enthalpies of isomers (gas phase, 298.15 K)**

**C8H16N3OP (±0.02 eV)**

{"isomer": "Cc1nc([C@H](N)NP(C)C)oc1C", "delta_h_relative_to_the_lowest_isomer_listed_ev": 0.000}
{"isomer": "CC(C)ONc1ncc(P(C)C)[nH]1", "delta_h_relative_to_the_lowest_isomer_listed_ev": 1.705}

**C6H10N2 (±0.016 eV)**

{"isomer": "CCC(=N)CCC#N", "delta_h_relative_to_the_lowest_isomer_listed_ev": 0.000}
{"isomer": "N#CN1CCCCC1", "delta_h_relative_to_the_lowest_isomer_listed_ev": 0.104}
{"isomer": "C=C[C@H](C#N)CCN", "delta_h_relative_to_the_lowest_isomer_listed_ev": 0.508}
{"isomer": "CC(C)[C@H]1CN1C#N", "delta_h_relative_to_the_lowest_isomer_listed_ev": 1.127}
{"isomer": "[N-]=[N+]=CCC1CCC1", "delta_h_relative_to_the_lowest_isomer_listed_ev": 2.133}

**C14H22N4O (±0.013 eV)**

{"isomer": "c1cnc(OCN2CNCC[C@H]3CCCC[C@H]32)cn1", "delta_h_relative_to_the_lowest_isomer_listed_ev": 0.000}
{"isomer": "c1cnc(OCN2CNCC[C@H]3CCCC[C@@H]32)cn1", "delta_h_relative_to_the_lowest_isomer_listed_ev": 0.045}

**C13H15NO3 (±0.012 eV)**

{"isomer": "COC(=O)c1cccc(/C=C/CNC(C)=O)c1", "delta_h_relative_to_the_lowest_isomer_listed_ev": 0.000}
{"isomer": "COC(=O)c1cccc(/C=C\\CNC(C)=O)c1", "delta_h_relative_to_the_lowest_isomer_listed_ev": 0.085}